# Isomers, computed (gas phase, 298.15 K)

## C3H8N2O4S (±1.9 kJ/mol)

{"isomer": "CS(=O)(=O)CNC[N+](=O)[O-]", "enthalpy_above_the_lowest_of_these_kj_per_mol": 320}
{"isomer": "CS(=O)(=O)C[C@H](N)[N+](=O)[O-]", "enthalpy_above_the_lowest_of_these_kj_per_mol": 288}
{"isomer": "NCNS(=O)(=O)CC(=O)O", "enthalpy_above_the_lowest_of_these_kj_per_mol": 1}
{"isomer": "NC(=O)CNS(=O)(=O)CO", "enthalpy_above_the_lowest_of_these_kj_per_mol": 0}

## C7H5ClFNO (±0.9 kJ/mol)

{"isomer": "O/N=C\\c1cc(F)ccc1Cl", "enthalpy_above_the_lowest_of_these_kj_per_mol": 11}
{"isomer": "O/N=C/c1cc(F)ccc1Cl", "enthalpy_above_the_lowest_of_these_kj_per_mol": 0}

## C12H16O (±1 kJ/mol)

{"isomer": "c1coc([C@H]2C[C@H]3CCC[C@@H]2C3)c1", "enthalpy_above_the_lowest_of_these_kj_per_mol": 2}
{"isomer": "c1coc([C@H]2C[C@@H]3CCC[C@H]2C3)c1", "enthalpy_above_the_lowest_of_these_kj_per_mol": 0}

## C10H21NSi (±0.9 kJ/mol)

{"isomer": "C[Si](C)(C)[C@H]1C=CCC[C@H]1CN", "enthalpy_above_the_lowest_of_these_kj_per_mol": 6}
{"isomer": "C[Si](C)(C)[C@H]1C=CCC[C@@H]1CN", "enthalpy_above_the_lowest_of_these_kj_per_mol": 0}

## C10H22OSi (±2 kJ/mol)

{"isomer": "C[C@H](OC1(C)CCC1)[Si](C)(C)C", "enthalpy_above_the_lowest_of_these_kj_per_mol": 204}
{"isomer": "CC(C)(C)/C=C/[C@H](O)[Si](C)(C)C", "enthalpy_above_the_lowest_of_these_kj_per_mol": 153}
{"isomer": "COC[C@H]1CC[C@@H]([Si](C)(C)C)C1", "enthalpy_above_the_lowest_of_these_kj_per_mol": 149}
{"isomer": "CCC[Si](C)(C)[C@H]1CCCOC1", "enthalpy_above_the_lowest_of_these_kj_per_mol": 137}
{"isomer": "CC(C)(C)[C@H](O)/C=C/[Si](C)(C)C", "enthalpy_above_the_lowest_of_these_kj_per_mol": 136}
{"isomer": "CO[C@H]1CCCC[C@@H]1[Si](C)(C)C", "enthalpy_above_the_lowest_of_these_kj_per_mol": 120}
{"isomer": "CC(C)[C@H](CC=O)C[Si](C)(C)C", "enthalpy_above_the_lowest_of_these_kj_per_mol": 115}
{"isomer": "C[Si](C)(C)[C@H]1CC[C@H](CCO)C1", "enthalpy_above_the_lowest_of_these_kj_per_mol": 112}
{"isomer": "CC(C)(C)[C@H](C=O)C[Si](C)(C)C", "enthalpy_above_the_lowest_of_these_kj_per_mol": 106}
{"isomer": "C[Si](C)(C)[C@@H]1CC[C@@H](CO)CC1", "enthalpy_above_the_lowest_of_these_kj_per_mol": 90}
{"isomer": "CC(C)(C)CC(=O)C[Si](C)(C)C", "enthalpy_above_the_lowest_of_these_kj_per_mol": 60}
{"isomer": "C[Si](C)(C)OCCC1CCCC1", "enthalpy_above_the_lowest_of_these_kj_per_mol": 0}

## C7H6F3NO2 (±2 kJ/mol)

{"isomer": "COc1cc(C(F)(F)F)cnc1O", "enthalpy_above_the_lowest_of_these_kj_per_mol": 30}
{"isomer": "CC(=O)Oc1c[nH]cc1C(F)(F)F", "enthalpy_above_the_lowest_of_these_kj_per_mol": 0}

## C18H30N2O2S (±1.4 kJ/mol)

{"isomer": "NC[C@]12CC[C@H](C(=O)[C@@H]3CCC[C@H](C(N)=O)C3)C[C@H]1CCSC2", "enthalpy_above_the_lowest_of_these_kj_per_mol": 23}
{"isomer": "NC[C@]12CC[C@@H](C(=O)[C@H]3CCC[C@H](C(N)=O)C3)C[C@H]1CCSC2", "enthalpy_above_the_lowest_of_these_kj_per_mol": 22}
{"isomer": "NC[C@]12CC[C@H](C(=O)[C@H]3CCC[C@@H](C(N)=O)C3)C[C@@H]1CCSC2", "enthalpy_above_the_lowest_of_these_kj_per_mol": 1}
{"isomer": "NC[C@]12CC[C@H](C(=O)[C@@H]3CCC[C@@H](C(N)=O)C3)C[C@@H]1CCSC2", "enthalpy_above_the_lowest_of_these_kj_per_mol": 0}

## C13H12F2N4O3 (±4 kJ/mol)

{"isomer": "N[C@H]1Cc2ocnc2[C@H]1Nc1cccc(C(F)F)c1[N+](=O)[O-]", "enthalpy_above_the_lowest_of_these_kj_per_mol": 223}
{"isomer": "NCc1c(OCc2ncc(C(=O)O)nn2)cccc1C(F)F", "enthalpy_above_the_lowest_of_these_kj_per_mol": 0}